**Electron affinities of radicals, calculated (isolated molecules, 298.15 K, machine-learned potential, ±3 kJ/mol)**

radical	anion	electron affinity (kJ/mol)
CC(C)c1cccc(S(=O)(=O)[N]CS)c1	CC(C)c1cccc(S(=O)(=O)[N-]CS)c1	326
CC(C)c1cccc(S(=O)(=O)NC[S])c1	CC(C)c1cccc(S(=O)(=O)NC[S-])c1	291